**Computed electron affinities of radicals (gas phase, 298.15 K, ±0.02 eV)**

radical          anion             electron affinity (eV)
COC[CH]C#N       COC[CH-]C#N       1.856
COC[CH]C(N)=O    COC[CH-]C(N)=O    1.826
COCCC([NH])=O    COCCC([NH-])=O    2.917
COCC[CH]C(C)=O   COCC[CH-]C(C)=O   1.813
[CH2]C(=O)CCCOC  [CH2-]C(=O)CCCOC  1.905
COCC[CH]C(N)=O   COCC[CH-]C(N)=O   1.558
COCCCC([NH])=O   COCCCC([NH-])=O   2.886